Calculated positions (bohr), relaxed molecules. Atoms in the order of the SMILES, hydrogens last

C1: at (-3.770, -2.514, -0.917)
C2: at (-0.887, -2.370, -1.036)
C3: at (0.199, -4.911, -1.869)
C4: at (0.184, -1.645, 1.483)
C5: at (1.317, 0.525, 2.083)
N6: at (1.634, 2.598, 0.413)
C7: at (3.750, 4.226, 1.063)
C8: at (-0.545, 3.867, -0.340)
Br9: at (-2.204, 5.962, 2.460)
H10: at (-4.553, -3.031, -2.751)
H11: at (-4.356, -3.944, 0.448)
H12: at (-4.606, -0.724, -0.331)
H13: at (-0.334, -0.942, -2.418)
H14: at (-0.533, -5.445, -3.718)
H15: at (-0.319, -6.389, -0.526)
H16: at (2.253, -4.841, -1.979)
H17: at (0.020, -3.042, 2.977)
H18: at (2.078, 0.804, 3.968)
H19: at (3.990, 5.643, -0.408)
H20: at (3.436, 5.192, 2.864)
H21: at (5.462, 3.097, 1.179)
H22: at (-0.157, 5.280, -1.771)
H23: at (-2.054, 2.600, -0.870)

Bonds of each atom but hydrogen, with their lengths:
C1: C2 2.889, H10 2.060, H11 2.062, H12 2.061
C2: C1 2.889, C3 2.886, C4 2.832, H13 2.063
C3: C2 2.886, H14 2.059, H15 2.063, H16 2.058
C4: C2 2.832, C5 2.520, H17 2.052
C5: C4 2.520, N6 2.681, H18 2.052
N6: C5 2.681, C7 2.748, C8 2.632
C7: N6 2.748, H19 2.057, H20 2.068, H21 2.054
C8: N6 2.632, Br9 3.871, H22 2.048, H23 2.040
Br9: C8 3.871

Double bond: C4=C5

SMILES: CC(C)/C=C\N(C)CBr


C1: at (3.198, 2.758, 6.027)
O2: at (0.832, 2.830, 4.717)
C3: at (0.873, 1.784, 2.406)
O4: at (2.765, 0.841, 1.516)
C5: at (-1.642, 1.921, 1.257)
C6: at (-2.152, 1.330, -1.160)
O7: at (-4.551, 1.517, -1.988)
C8: at (-0.220, 0.588, -3.094)
S9: at (-0.751, -2.500, -4.304)
C10: at (-0.256, -4.475, -1.669)
O11: at (1.129, -3.028, -6.167)
O12: at (-3.392, -2.615, -4.986)
H13: at (4.637, 3.762, 4.959)
H14: at (2.856, 3.676, 7.822)
H15: at (3.800, 0.814, 6.306)
H16: at (-3.176, 2.542, 2.449)
H17: at (-4.754, 0.403, -3.431)
H18: at (1.685, 0.663, -2.338)
H19: at (-0.394, 1.792, -4.762)
H20: at (-1.630, -4.011, -0.216)
H21: at (1.665, -4.197, -0.998)
H22: at (-0.532, -6.397, -2.345)

Bonds of each atom but hydrogen, with their lengths:
C1: O2 2.705, H13 2.054, H14 2.045, H15 2.054
O2: C1 2.705, C3 2.537
C3: O2 2.537, O4 2.294, C5 2.768
O4: C3 2.294
C5: C3 2.768, C6 2.540, H16 2.040
C6: C5 2.540, O7 2.545, C8 2.833
O7: C6 2.545, H17 1.834
C8: C6 2.833, S9 3.359, H18 2.051, H19 2.064
S9: C8 3.359, C10 3.330, O11 2.699, O12 2.730
C10: S9 3.330, H20 2.053, H21 2.054, H22 2.056
O11: S9 2.699
O12: S9 2.730

Double bonds: C3=O4, C5=C6, S9=O11, S9=O12

SMILES: COC(=O)/C=C(/O)CS(C)(=O)=O